## Conformers (computed, gas phase, atoms numbered as in the SMILES, hydrogens last, ±0.4 kJ/mol)

### CC(C)c1nc(SCCO)cnc1C(F)(F)F

conformer,shape,ΔE (kJ/mol)
1,C1-C2-C4-N5 51°; N5-C6-S7-C8 -22°; C6-S7-C8-C9 88°; S7-C8-C9-O10 -77°; C8-C9-O10-H29 19°; hydrogen bond O10-H···N5 1.88 Å,0.00
2,C1-C2-C4-N5 58°; N5-C6-S7-C8 4°; C6-S7-C8-C9 79°; S7-C8-C9-O10 62°; C8-C9-O10-H29 -62°,1.31
3,C1-C2-C4-N5 55°; N5-C6-S7-C8 -4°; C6-S7-C8-C9 -79°; S7-C8-C9-O10 179°; C8-C9-O10-H29 -177°,5.49
4,C1-C2-C4-N5 70°; N5-C6-S7-C8 -1°; C6-S7-C8-C9 -79°; S7-C8-C9-O10 175°; C8-C9-O10-H29 72°,6.41

### CC(=O)Nc1cc(C#N)[nH]n1

conformer,shape,ΔE (kJ/mol)
1,C1-C2-N4-C5 179°; C2-N4-C5-C6 0°,0.00
2,C1-C2-N4-C5 1°; C2-N4-C5-C6 -2°,16.95
3,C1-C2-N4-C5 0°; C2-N4-C5-C6 -180°,17.23
4,C1-C2-N4-C5 178°; C2-N4-C5-C6 -178°,30.29

### COC(=O)[C@@]1(C#Cn2nnc(N)n2)CSC[C@@H]1C(=O)O

conformer,shape,ΔE (kJ/mol)
1,C1-O2-C3-O4 -4°; O2-C3-C5-C6 -18°; N10-C11-N12-H24 -158°; C16-C17-C18-O19 -142°; C17-C18-O20-H31 178°,0.00
2,C1-O2-C3-O4 -3°; O2-C3-C5-C6 -16°; N10-C11-N12-H24 -25°; C16-C17-C18-O19 -141°; C17-C18-O20-H31 178°,0.54
3,C1-O2-C3-O4 1°; O2-C3-C5-C6 -69°; N10-C11-N12-H24 -24°; C16-C17-C18-O19 -40°; C17-C18-O20-H31 175°,0.55
4,C1-O2-C3-O4 -3°; O2-C3-C5-C6 -10°; N10-C11-N12-H24 -24°; C16-C17-C18-O19 16°; C17-C18-O20-H31 -180°,3.00
5,C1-O2-C3-O4 1°; O2-C3-C5-C6 -71°; N10-C11-N12-H24 25°; C16-C17-C18-O19 -97°; C17-C18-O20-H31 -178°,3.33

### COC(=O)[C@@]1(C#Cn2nnc(N)n2)CSC[C@H]1C(=O)O

conformer,shape,ΔE (kJ/mol)
1,C1-O2-C3-O4 -3°; O2-C3-C5-C6 79°; N10-C11-N12-H24 -159°; C16-C17-C18-O19 122°; C17-C18-O20-H31 -180°,0.00
2,C1-O2-C3-O4 2°; O2-C3-C5-C6 -95°; N10-C11-N12-H24 -24°; C16-C17-C18-O19 116°; C17-C18-O20-H31 -180°,0.41
3,C1-O2-C3-O4 2°; O2-C3-C5-C6 -96°; N10-C11-N12-H24 -158°; C16-C17-C18-O19 117°; C17-C18-O20-H31 -180°,0.59
4,C1-O2-C3-O4 -2°; O2-C3-C5-C6 80°; N10-C11-N12-H24 -159°; C16-C17-C18-O19 122°; C17-C18-O20-H31 -180°,0.82
5,C1-O2-C3-O4 -1°; O2-C3-C5-C6 -56°; N10-C11-N12-H24 -158°; C16-C17-C18-O19 151°; C17-C18-O20-H31 -178°,6.02

### CCCC(=O)N(C)CSC

conformer,shape,ΔE (kJ/mol)
1,C1-C2-C3-C4 179°; C2-C3-C4-O5 4°; C3-C4-N6-C7 -2°; C4-N6-C8-S9 107°; N6-C8-S9-C10 -68°,0.00
2,C1-C2-C3-C4 -177°; C2-C3-C4-O5 93°; C3-C4-N6-C7 2°; C4-N6-C8-S9 -104°; N6-C8-S9-C10 66°,1.38
3,C1-C2-C3-C4 -177°; C2-C3-C4-O5 95°; C3-C4-N6-C7 3°; C4-N6-C8-S9 -104°; N6-C8-S9-C10 65°,1.50
4,C1-C2-C3-C4 -65°; C2-C3-C4-O5 95°; C3-C4-N6-C7 2°; C4-N6-C8-S9 -107°; N6-C8-S9-C10 65°,2.22
5,C1-C2-C3-C4 -59°; C2-C3-C4-O5 103°; C3-C4-N6-C7 -7°; C4-N6-C8-S9 104°; N6-C8-S9-C10 -67°,2.71

### C[Si](C)(C)c1ccc(S)o1

conformer,shape,ΔE (kJ/mol)
1,C1-Si2-C5-C6 118°; C7-C8-S9-H22 -113°,0.00
2,C1-Si2-C5-C6 121°; C7-C8-S9-H22 10°,6.40